Conformers (calculated, gas phase, atoms numbered as in the SMILES, hydrogens last, ±0.004 eV)

CN[C@@]12CCNC[C@H]1CC[C@@H](C(C)C)O2

| conformer | shape | energy above the lowest (eV) |
| --- | --- | --- |
| 1 | C1-N2-C3-C4 63°; C10-C11-C12-C13 176° | 0.000 |
| 2 | C1-N2-C3-C4 62°; C10-C11-C12-C13 55° | 0.017 |
| 3 | C1-N2-C3-C4 52°; C10-C11-C12-C13 60° | 0.055 |
| 4 | C1-N2-C3-C4 55°; C10-C11-C12-C13 178° | 0.060 |
| 5 | C1-N2-C3-C4 167°; C10-C11-C12-C13 -67° | 0.148 |

CN[C@@]12CCNC[C@H]1CC[C@H](C(C)C)O2

| conformer | shape | energy above the lowest (eV) |
| --- | --- | --- |
| 1 | C1-N2-C3-C4 67°; C10-C11-C12-C13 -66°; N2 on C3 axial; O15 on C3 equatorial; C9 on C8 equatorial; N2 on C3 axial; C4 on C3 equatorial; C7 on C8 equatorial; C12 on C11 equatorial | 0.000 |
| 2 | C1-N2-C3-C4 53°; C10-C11-C12-C13 56°; N2 on C3 axial; O15 on C3 equatorial; C9 on C8 equatorial; N2 on C3 axial; C4 on C3 equatorial; C7 on C8 equatorial; C12 on C11 equatorial | 0.040 |
| 3 | C1-N2-C3-C4 54°; C10-C11-C12-C13 57°; N2 on C3 axial; O15 on C3 equatorial; C9 on C8 equatorial; N2 on C3 axial; C4 on C3 equatorial; C7 on C8 equatorial; C12 on C11 equatorial | 0.050 |
| 4 | C1-N2-C3-C4 53°; C10-C11-C12-C13 172°; N2 on C3 axial; O15 on C3 equatorial; C9 on C8 equatorial; N2 on C3 axial; C4 on C3 equatorial; C7 on C8 equatorial; C12 on C11 equatorial | 0.064 |
| 5 | C1-N2-C3-C4 52°; C10-C11-C12-C13 -60°; N2 on C3 axial; O15 on C3 equatorial; C9 on C8 equatorial; N2 on C3 axial; C4 on C3 equatorial; C7 on C8 equatorial; C12 on C11 equatorial | 0.080 |